Reaction enthalpies from bond strengths (computed, gas phase, 298.15 K, bond dissociation enthalpies in kcal/mol, machine-learned potential, ±0.5 kcal/mol)

CC(C)Nc1nnon1 + [H][H] -> c1nnon1 + CC(C)N
Broken: C-N in CC(C)Nc1nnon1 115.5, H-H in [H][H] 104.1
Formed: C-H in c1nnon1 123.1, N-H in CC(C)N 100.7
ΔH = 219.6 - 223.8 = -4.2 kcal/mol

COC1CC(=O)N(C)C1 + C -> CC1CC(=O)N(C)C1 + CO
Broken: C-O in COC1CC(=O)N(C)C1 84.6, C-H in C 104.7
Formed: C-C in CC1CC(=O)N(C)C1 88.0, O-H in CO 104.7
ΔH = 189.3 - 192.7 = -3.4 kcal/mol

N#CCNS(=O)(=O)CCN + [H][H] -> N + CCS(=O)(=O)NCC#N
Broken: N-C in N#CCNS(=O)(=O)CCN 89.1, H-H in [H][H] 104.1
Formed: N-H in N 107.2, C-H in CCS(=O)(=O)NCC#N 101.2
ΔH = 193.2 - 208.4 = -15.2 kcal/mol